Bond lengths and angles (computed, isolated molecules, atoms numbered as in the SMILES, hydrogens last):

CO[C@]1([C@H](C)n2cnnc2C(N)=O)C[C@H](C)[C@H]1C(C)=O:

bond,length (Å)
C1-O2,1.413
O2-C3,1.409
C3-C4,1.533
C4-C5,1.522
C4-N6,1.470
N6:C7,1.359
C7:N8,1.312
N8:N9,1.369
N9:C10,1.314
C10-C11,1.486
C11-N12,1.346
C11=O13,1.221
C3-C14,1.547
C14-C15,1.544
C15-C16,1.511
C15-C17,1.538
C17-C18,1.503
C18-C19,1.507
C18=O20,1.213
C17-C3,1.569
C10:N6,1.363

angle,value (degrees)
C1-O2-C3,117.0
O2-C3-C4,105.8
O2-C3-C14,121.0
O2-C3-C17,118.0
C4-C3-C14,111.2
C4-C3-C17,113.0
C14-C3-C17,87.2
C3-C4-C5,114.3
C3-C4-N6,108.8
C5-C4-N6,109.0
C4-N6-C7,126.7
C4-N6-C10,129.7
C7-N6-C10,103.6
N6-C7-N8,111.5

CO[C@]1([C@H](C)n2cnnc2C(N)=O)C[C@@H](C)[C@@H]1C(C)=O:

bond,length (Å)
C1-O2,1.422
O2-C3,1.413
C3-C4,1.526
C4-C5,1.519
C4-N6,1.468
N6:C7,1.360
C7:N8,1.312
N8:N9,1.369
N9:C10,1.314
C10-C11,1.486
C11-N12,1.345
C11=O13,1.222
C3-C14,1.549
C14-C15,1.547
C15-C16,1.513
C15-C17,1.541
C17-C18,1.514
C18-C19,1.505
C18=O20,1.212
C17-C3,1.573
C10:N6,1.363

angle,value (degrees)
C1-O2-C3,117.3
O2-C3-C4,106.5
O2-C3-C14,118.6
O2-C3-C17,115.4
C4-C3-C14,113.3
C4-C3-C17,113.6
C14-C3-C17,89.0
C3-C4-C5,114.1
C3-C4-N6,109.1
C5-C4-N6,110.3
C4-N6-C7,127.1
C4-N6-C10,129.2
C7-N6-C10,103.7
N6-C7-N8,111.4

CO[C@H]1C(=O)NC(=O)[C@H]1F:

bond,length (Å)
C1-O2,1.422
O2-C3,1.400
C3-C4,1.536
C4=O5,1.203
C4-N6,1.384
N6-C7,1.389
C7=O8,1.197
C7-C9,1.529
C9-F10,1.356
C9-C3,1.526

angle,value (degrees)
C1-O2-C3,113.0
O2-C3-C4,108.7
O2-C3-C9,108.1
C4-C3-C9,102.2
C3-C4-O5,127.4
C3-C4-N6,106.6
O5-C4-N6,125.9
C4-N6-C7,114.2
N6-C7-O8,126.4
N6-C7-C9,105.2
O8-C7-C9,128.3
C7-C9-F10,112.4
C7-C9-C3,103.9
F10-C9-C3,114.3

CO[C@H]1C(=O)NC(=O)[C@@H]1F:

bond,length (Å)
C1-O2,1.423
O2-C3,1.391
C3-C4,1.535
C4=O5,1.202
C4-N6,1.386
N6-C7,1.387
C7=O8,1.198
C7-C9,1.528
C9-F10,1.366
C9-C3,1.517

angle,value (degrees)
C1-O2-C3,113.4
O2-C3-C4,113.9
O2-C3-C9,111.1
C4-C3-C9,103.4
C3-C4-O5,127.7
C3-C4-N6,106.7
O5-C4-N6,125.6
C4-N6-C7,114.4
N6-C7-O8,126.2
N6-C7-C9,106.0
O8-C7-C9,127.8
C7-C9-F10,111.1
C7-C9-C3,104.8
F10-C9-C3,113.3

N#CCNC(=O)NCO:

bond,length (Å)
N1#C2,1.156
C2-C3,1.473
C3-N4,1.444
N4-C5,1.381
C5=O6,1.218
C5-N7,1.372
N7-C8,1.447
C8-O9,1.403

angle,value (degrees)
N1-C2-C3,177.8
C2-C3-N4,112.9
C3-N4-C5,117.6
N4-C5-O6,122.6
N4-C5-N7,114.5
O6-C5-N7,122.9
C5-N7-C8,116.3
N7-C8-O9,113.7

O=C(OC[C@H]1CO1)OC[C@@H]1CO1:

bond,length (Å)
O1=C2,1.204
C2-O3,1.332
O3-C4,1.436
C4-C5,1.500
C5-C6,1.460
C6-O7,1.434
C2-O8,1.332
O8-C9,1.437
C9-C10,1.500
C10-C11,1.460
C11-O12,1.431
O7-C5,1.425
O12-C10,1.427

angle,value (degrees)
O1-C2-O3,126.4
O1-C2-O8,125.9
O3-C2-O8,107.7
C2-O3-C4,115.1
O3-C4-C5,110.6
C4-C5-C6,120.6
C4-C5-O7,113.8
C6-C5-O7,59.6
C5-C6-O7,59.0
C6-O7-C5,61.4
C2-O8-C9,114.6
O8-C9-C10,111.3
C9-C10-C11,119.7
C9-C10-O12,113.9